## Computed reaction enthalpies from bond strengths (gas phase, 298.15 K, bond dissociation enthalpies in kcal/mol, ±0.5 kcal/mol)

CCN1CC([N+](=O)[O-])CC1=O + hydrogen chloride, Cl → CC(Cl)N1CC([N+](=O)[O-])CC1=O + hydrogen, [H][H]: ΔH 12.8 kcal/mol
  broken: C-H in CCN1CC([N+](=O)[O-])CC1=O 93.0, Cl-H in hydrogen chloride, Cl 103.0
  formed: C-Cl in CC(Cl)N1CC([N+](=O)[O-])CC1=O 79.1, H-H in hydrogen, [H][H] 104.1